**Calculated isomers of C13H15F4N3O4 (gas phase, 298.15 K, from a machine-learned potential, ±0.3 kcal/mol)**

isomer                                                                 enthalpy above the lowest of these (kcal/mol)
C[C@@H](CC#N)[C@@]12CC[C@H](OC(F)(F)F)[C@]1(/C=N/O)[C@@](F)(C(N)=O)O2  0.8
C[C@@H](CC#N)[C@@]12CC[C@H](OC(F)(F)F)[C@]1(/C=N\O)[C@](F)(C(N)=O)O2   0.0
C[C@@H](CC#N)[C@@]12CC[C@H](OC(F)(F)F)[C@@]1(/C=N/O)[C@](F)(C(N)=O)O2  47.5
C[C@@H](CC#N)[C@@]12CC[C@@H](OC(F)(F)F)[C@]1(/C=N/O)[C@](F)(C(N)=O)O2  0.3